## Effects of one substituent (computed, isolated molecules, 298.15 K, ±2 kJ/mol)

### Bond dissociation enthalpy

{"substituent": "methyl", "molecule": "CCC(F)COC", "product": "CC[C](F)COC + [H]", "bond_dissociation_enthalpy_kj_per_mol": 413}
{"substituent": "2-furyl", "molecule": "COCC(F)Cc1ccco1", "product": "COC[C](F)Cc1ccco1 + [H]", "bond_dissociation_enthalpy_kj_per_mol": 414}
{"substituent": "H", "molecule": "COCC(C)F", "product": "COC[C](C)F + [H]", "bond_dissociation_enthalpy_kj_per_mol": 412}
{"substituent": "hydroxy", "molecule": "COCC(F)CO", "product": "COC[C](F)CO + [H]", "bond_dissociation_enthalpy_kj_per_mol": 415}
{"substituent": "4-methylphenyl", "molecule": "COCC(F)Cc1ccc(C)cc1", "product": "COC[C](F)Cc1ccc(C)cc1 + [H]", "bond_dissociation_enthalpy_kj_per_mol": 414}
{"substituent": "carboxymethyl", "molecule": "COCC(F)CCC(=O)O", "product": "COC[C](F)CCC(=O)O + [H]", "bond_dissociation_enthalpy_kj_per_mol": 411}

{"substituent": "vinyl", "molecule": "C=CCNS(=O)(=O)c1cccc(F)c1", "product": "C=CCNS(=O)(=O)c1[c]ccc(F)c1 + [H]", "bond_dissociation_enthalpy_kj_per_mol": 482}
{"substituent": "H", "molecule": "CNS(=O)(=O)c1cccc(F)c1", "product": "CNS(=O)(=O)c1[c]ccc(F)c1 + [H]", "bond_dissociation_enthalpy_kj_per_mol": 482}
{"substituent": "carboxy", "molecule": "O=C(O)CNS(=O)(=O)c1cccc(F)c1", "product": "O=C(O)CNS(=O)(=O)c1[c]ccc(F)c1 + [H]", "bond_dissociation_enthalpy_kj_per_mol": 482}
{"substituent": "ethyl", "molecule": "CCCNS(=O)(=O)c1cccc(F)c1", "product": "CCCNS(=O)(=O)c1[c]ccc(F)c1 + [H]", "bond_dissociation_enthalpy_kj_per_mol": 482}
{"substituent": "nitro", "molecule": "O=[N+]([O-])CNS(=O)(=O)c1cccc(F)c1", "product": "O=[N+]([O-])CNS(=O)(=O)c1[c]ccc(F)c1 + [H]", "bond_dissociation_enthalpy_kj_per_mol": 483}
{"substituent": "formyl", "molecule": "O=CCNS(=O)(=O)c1cccc(F)c1", "product": "O=CCNS(=O)(=O)c1[c]ccc(F)c1 + [H]", "bond_dissociation_enthalpy_kj_per_mol": 480}
{"substituent": "mercapto", "molecule": "O=S(=O)(NCS)c1cccc(F)c1", "product": "O=S(=O)(NCS)c1[c]ccc(F)c1 + [H]", "bond_dissociation_enthalpy_kj_per_mol": 482}
{"substituent": "dimethylamino", "molecule": "CN(C)CNS(=O)(=O)c1cccc(F)c1", "product": "CN(C)CNS(=O)(=O)c1[c]ccc(F)c1 + [H]", "bond_dissociation_enthalpy_kj_per_mol": 482}

### Proton affinity

{"substituent": "H", "molecule": "COC(=O)c1cccc([N+](=O)[O-])c1", "product": "COC(=[OH+])c1cccc([N+](=O)[O-])c1", "proton_affinity_kj_per_mol": 810}
{"substituent": "cyano", "molecule": "N#CCOC(=O)c1cccc([N+](=O)[O-])c1", "product": "N#CCOC(=[OH+])c1cccc([N+](=O)[O-])c1", "proton_affinity_kj_per_mol": 772}
{"substituent": "nitro", "molecule": "O=C(OC[N+](=O)[O-])c1cccc([N+](=O)[O-])c1", "product": "O=[N+]([O-])COC(=[OH+])c1cccc([N+](=O)[O-])c1", "proton_affinity_kj_per_mol": 766}
{"substituent": "fluoro", "molecule": "O=C(OCF)c1cccc([N+](=O)[O-])c1", "product": "O=[N+]([O-])c1cccc(C(=[OH+])OCF)c1", "proton_affinity_kj_per_mol": 785}
{"substituent": "acetoxy", "molecule": "CC(=O)OCOC(=O)c1cccc([N+](=O)[O-])c1", "product": "CC(=O)OCOC(=[OH+])c1cccc([N+](=O)[O-])c1", "proton_affinity_kj_per_mol": 852}
{"substituent": "carbamoyl", "molecule": "NC(=O)COC(=O)c1cccc([N+](=O)[O-])c1", "product": "NC(=O)COC(=[OH+])c1cccc([N+](=O)[O-])c1", "proton_affinity_kj_per_mol": 824}
{"substituent": "cyclopropyl", "molecule": "O=C(OCC1CC1)c1cccc([N+](=O)[O-])c1", "product": "O=[N+]([O-])c1cccc(C(=[OH+])OCC2CC2)c1", "proton_affinity_kj_per_mol": 827}
{"substituent": "bromo", "molecule": "O=C(OCBr)c1cccc([N+](=O)[O-])c1", "product": "O=[N+]([O-])c1cccc(C(=[OH+])OCBr)c1", "proton_affinity_kj_per_mol": 790}